**Calculated bond strengths (isolated molecules, 298.15 K, from a machine-learned potential, ±0.5 kcal/mol)**

COC1CCOC1C:

bond	radicals formed	bond dissociation enthalpy (kcal/mol)
C-O	methyl radical, [CH3] + CC1OCCC1[O]	83.3
C-O	methoxy radical, C[O] + CC1[CH]CCO1	85.3
C-C	COC1[CH]OCC1 + methyl radical, [CH3]	85.2
C-H	[CH2]OC1CCOC1C + hydrogen atom, [H]	95.8
C-H	CO[C]1CCOC1C + hydrogen atom, [H]	96.2
C-H	COC1[CH]COC1C + hydrogen atom, [H]	99.3
C-H	COC1C[CH]OC1C + hydrogen atom, [H]	94.8
C-H	COC1CCO[C]1C + hydrogen atom, [H]	92.3
C-H	[CH2]C1OCCC1OC + hydrogen atom, [H]	102.7

C=CC1CCCSC1:

bond	radicals formed	bond dissociation enthalpy (kcal/mol)
C-C	vinyl radical, [CH]=C + [CH]1CCCSC1	98.8
C-H	[CH]=CC1CCCSC1 + hydrogen atom, [H]	111.0
C-H	C=[C]C1CCCSC1 + hydrogen atom, [H]	107.8
C-H	C=C[C]1CCCSC1 + hydrogen atom, [H]	83.7
C-H	C=CC1[CH]CCSC1 + hydrogen atom, [H]	99.5
C-H	C=CC1C[CH]CSC1 + hydrogen atom, [H]	98.0
C-H	C=CC1CC[CH]SC1 + hydrogen atom, [H]	93.4
C-H	C=CC1[CH]SCCC1 + hydrogen atom, [H]	93.5

COC(O)C[SiH3]:

bond	radicals formed	bond dissociation enthalpy (kcal/mol)
C-O	methyl radical, [CH3] + [O]C(O)C[SiH3]	84.6
C-O	methoxy radical, C[O] + O[CH]C[SiH3]	90.4
C-O	CO[CH]C[SiH3] + hydroxyl radical, [OH]	98.6
C-C	CO[CH]O + [CH2][SiH3]	87.2
C-Si	[CH2]C(O)OC + [SiH3]	87.8
C-H	[CH2]OC(O)C[SiH3] + hydrogen atom, [H]	97.4
C-H	CO[C](O)C[SiH3] + hydrogen atom, [H]	95.8
O-H	COC([O])C[SiH3] + hydrogen atom, [H]	105.8
C-H	COC(O)[CH][SiH3] + hydrogen atom, [H]	98.8
Si-H	COC(O)C[SiH2] + hydrogen atom, [H]	92.5